## Reaction energies, computed (gas phase, 298.15 K, machine-learned potential, ±3 kJ/mol)

| reaction | heat of reaction (kJ/mol) | Gibbs energy of reaction (kJ/mol) |
| --- | --- | --- |
| O=C(Cc1ccccc1)ONCCCO ⇌ O=C(Cc1ccccc1)ON=CCCO + [H][H] | 75.5 | 35.6 |